Calculated reaction enthalpies from bond strengths (gas phase, 298.15 K, bond dissociation enthalpies in kJ/mol, ±2 kJ/mol)

NC(CCO)CC(=O)O + bromine, BrBr → NBr + O=C(O)CC(Br)CCO: ΔH 50.5 kJ/mol
  broken: N-C in NC(CCO)CC(=O)O 361.4, Br-Br in bromine, BrBr 192.5
  formed: N-Br in NBr 217.8, C-Br in O=C(O)CC(Br)CCO 285.6

C=CCOCOCC1CC1 + methane, C → C=C(C)COCOCC1CC1 + hydrogen, [H][H]: ΔH 36.7 kJ/mol
  broken: C-H in C=CCOCOCC1CC1 457.9, C-H in methane, C 438.0
  formed: C-C in C=C(C)COCOCC1CC1 423.8, H-H in hydrogen, [H][H] 435.4

N#CCC(=O)NCC(=O)O + ammonia, N → NCC(=O)NCC(=O)O + hydrogen cyanide, C#N: ΔH 52.4 kJ/mol
  broken: C-C in N#CCC(=O)NCC(=O)O 483.5, N-H in ammonia, N 448.6
  formed: C-N in NCC(=O)NCC(=O)O 351.4, C-H in hydrogen cyanide, C#N 528.3